Distorted molecules: calculated positions (Å) and forces (eV/Å, ±0.009); atoms in the order of the SMILES, hydrogens last

CC(=O)O[C@](N)(O)Cc1ccc(Cl)cc1:

Energy above the relaxed shape: 0.426 eV

atom x y z Fx Fy Fz
C1 -0.555 -2.087 2.579 0.728 1.867 0.382
C2 0.103 -0.730 2.359 1.160 -0.452 -0.477
O3 -0.005 0.249 3.080 -0.139 -0.851 -0.760
O4 0.909 -0.806 1.241 -0.941 1.097 1.056
C5 1.587 0.493 0.790 -0.009 -0.083 3.148
N6 2.521 0.130 -0.143 0.535 0.105 -1.020
O7 2.263 1.016 1.917 0.866 -0.540 -1.776
C8 0.547 1.465 0.339 -0.589 -0.542 -2.787
C9 -0.279 0.901 -0.846 1.247 0.977 0.286
C10 -1.481 0.305 -0.615 -1.446 -0.658 1.061
C11 -2.269 -0.233 -1.626 0.586 0.361 -0.477
C12 -1.778 -0.127 -2.928 -0.848 -0.826 0.289
Cl13 -2.725 -0.833 -4.216 0.220 0.212 0.116
C14 -0.553 0.449 -3.203 -0.800 0.129 0.528
C15 0.168 1.002 -2.172 0.287 -0.143 0.842
H16 0.181 -2.857 2.627 0.469 -0.448 -0.052
H17 -1.102 -2.006 3.486 -0.541 -0.208 0.687
H18 -1.189 -2.223 1.752 -0.872 -0.508 -0.962
H19 2.067 -0.394 -0.863 -0.186 -0.134 -0.609
H20 3.208 -0.474 0.263 0.385 -0.124 0.382
H21 1.610 1.109 2.590 -0.881 0.162 0.900
H22 -0.103 1.745 1.130 -0.420 0.138 0.740
H23 1.064 2.338 -0.044 0.219 0.188 0.248
H24 -1.859 0.248 0.413 0.152 0.017 -0.360
H25 -3.216 -0.697 -1.413 -0.103 -0.053 -0.067
H26 -0.260 0.522 -4.205 0.586 0.077 -1.171
H27 1.113 1.468 -2.364 0.333 0.240 -0.152

Bond to hydrogen, length, relaxed length, force on H away from its neighbour:
C1–H16 1.066 1.088 0.645
C1–H17 1.062 1.085 0.849
C1–H18 1.051 1.089 1.349
N6–H19 1.000 1.010 0.593
N6–H20 1.001 1.011 0.494
O7–H21 0.942 0.968 1.269
C8–H22 1.061 1.088 0.845
C8–H23 1.084 1.088 0.168
C10–H24 1.097 1.083 -0.391
C11–H25 1.076 1.081 0.100
C14–H26 1.047 1.080 1.291
C15–H27 1.071 1.082 0.425

CO/C(C[N+](=O)[O-])=N\CC(C)=O:

Energy above the relaxed shape: 10.922 eV

atom x y z Fx Fy Fz
C1 1.843 1.040 0.657 -3.843 -2.672 -0.967
O2 0.841 -0.098 0.789 0.524 0.832 -1.160
C3 -0.496 0.295 0.699 1.515 -1.957 2.092
C4 -0.709 1.280 1.677 -4.832 7.015 0.478
N5 -0.238 1.082 3.150 8.113 22.843 -11.902
O6 -0.579 0.224 3.544 -10.585 -27.722 12.161
O7 0.352 1.930 3.796 1.559 2.902 -0.650
N8 -1.487 -0.382 0.264 2.934 -1.410 -0.638
C9 -0.896 -1.421 -0.557 -22.972 21.902 -7.930
C10 -0.125 -0.807 -1.893 -2.704 8.960 -0.153
C11 -0.093 -1.613 -3.102 0.792 -1.737 -0.936
O12 -0.058 0.531 -2.029 0.439 -6.318 1.093
H13 2.744 0.638 0.611 3.808 -2.663 -0.680
H14 1.627 1.494 -0.237 -0.562 1.407 -1.901
H15 1.957 1.637 1.450 -0.872 2.443 3.187
H16 -0.373 2.302 1.342 -0.129 -1.005 0.454
H17 -2.028 1.414 1.710 4.034 -0.354 0.431
H18 -1.636 -1.913 -1.180 -0.856 -0.148 0.482
H19 -0.342 -1.933 -0.520 23.656 -22.264 5.534
H20 0.402 -1.283 -4.003 1.184 0.893 0.469
H21 0.357 -2.564 -2.807 -0.494 -0.437 -0.519
H22 -1.052 -1.709 -3.608 -0.708 -0.511 1.052

Bond to hydrogen, length, relaxed length, force on H away from its neighbour:
C1–H13 0.988 1.084 4.589
C1–H14 1.026 1.089 2.398
C1–H15 0.999 1.088 3.890
C4–H16 1.127 1.085 -1.085
C4–H17 1.326 1.085 -4.037
C9–H18 1.085 1.090 0.374
C9–H19 0.755 1.094 32.716
C11–H20 1.080 1.085 0.424
C11–H21 1.093 1.089 0.037
C11–H22 1.089 1.091 0.180